Isomers of C14H16N6O2S2, computed (gas phase, 298.15 K, ±0.04 eV):

isomer,relative enthalpy (eV)
O=S(=O)([C@@H]1CCc2[nH]ccc2C1)[C@@H](Cc1ncn[nH]1)c1nncs1,0.701
CC(=O)N(C(=O)N[C@@]12Cc3sccc3C[C@H]1CCN2)c1nnns1,0.000
C#CCN(C(C)=O)[C@@H](Sc1cccnc1OC)N(N)c1csnn1,3.578
O=S(=O)(C#Cc1nc2nccnc2[nH]1)N[C@@H]1N[C@H]2CCCC[C@@H]2S1,1.765